Enthalpies of isomers of C17H32N2O3Si, computed (isolated molecules, 298.15 K, ±0.3 kcal/mol)

isomer	enthalpy above the lowest of these (kcal/mol)
C#C[C@H]1C[C@H](CCO)C[C@@](N)(COC(N)=O)CC[C@H]1[Si](C)(C)C	0.0
C#C[C@H]1C[C@@H](CCO)C[C@](N)(COC(N)=O)CC[C@@H]1[Si](C)(C)C	0.7
C#C[C@H]1C[C@@H](CCO)C[C@](N)(COC(N)=O)CC[C@H]1[Si](C)(C)C	1.4
C#C[C@H]1C[C@H](CCO)C[C@@](N)(COC(N)=O)CC[C@@H]1[Si](C)(C)C	3.3